Calculated electron affinities of radicals (isolated molecules, 298.15 K, machine-learned potential, ±3 kJ/mol)

radical	anion	electron affinity (kJ/mol)
[C]#Cc1cccc(S(=O)(=O)NCC(=O)O)c1	[C-]#Cc1cccc(S(=O)(=O)NCC(=O)O)c1	357.2
C#Cc1cccc(S(=O)(=O)[N]CC(=O)O)c1	C#Cc1cccc(S(=O)(=O)[N-]CC(=O)O)c1	392.2
C#Cc1cccc(S(=O)(=O)N[CH]C(=O)O)c1	C#Cc1cccc(S(=O)(=O)N[CH-]C(=O)O)c1	221.8
C#Cc1cccc(S(=O)(=O)NCC([O])=O)c1	C#Cc1cccc(S(=O)(=O)NCC(=O)[O-])c1	421.3
[C]#Cc1cccc(S(=O)(=O)NCC(C)(C)C)c1	[C-]#Cc1cccc(S(=O)(=O)NCC(C)(C)C)c1	349.4
C#Cc1cccc(S(=O)(=O)[N]CC(C)(C)C)c1	C#Cc1cccc(S(=O)(=O)[N-]CC(C)(C)C)c1	315.6
[C]#Cc1cccc(S(=O)(=O)NCC(C)=O)c1	[C-]#Cc1cccc(S(=O)(=O)NCC(C)=O)c1	368.4
C#Cc1cccc(S(=O)(=O)[N]CC(C)=O)c1	C#Cc1cccc(S(=O)(=O)[N-]CC(C)=O)c1	353.9
C#Cc1cccc(S(=O)(=O)N[CH]C(C)=O)c1	C#Cc1cccc(S(=O)(=O)N[CH-]C(C)=O)c1	226.2
C#Cc1cccc(S(=O)(=O)NCC([CH2])=O)c1	C#Cc1cccc(S(=O)(=O)NCC([CH2-])=O)c1	269.3
[C]#Cc1cccc(S(=O)(=O)NCC(C)C)c1	[C-]#Cc1cccc(S(=O)(=O)NCC(C)C)c1	348.8
C#Cc1cccc(S(=O)(=O)[N]CC(C)C)c1	C#Cc1cccc(S(=O)(=O)[N-]CC(C)C)c1	322.2